## Computed reaction enthalpies from bond strengths (gas phase, 298.15 K, bond dissociation enthalpies in kcal/mol, ±0.5 kcal/mol)

CN(C)C(=O)CC1CCC1 + CCl -> CCC(=O)N(C)C + ClC1CCC1: ΔH -2.9 kcal/mol
  broken: C-C in CN(C)C(=O)CC1CCC1 87.6, C-Cl in CCl 83.6
  formed: C-C in CCC(=O)N(C)C 86.9, C-Cl in ClC1CCC1 87.2

COCc1ccc(C)cc1 + Cl -> COCc1ccc(Cl)cc1 + C: ΔH 4.5 kcal/mol
  broken: C-C in COCc1ccc(C)cc1 103.3, Cl-H in Cl 103.0
  formed: C-Cl in COCc1ccc(Cl)cc1 97.1, C-H in C 104.7